**Calculated enthalpies of isomers of C6H13NO4S (isolated molecules, 298.15 K, ±0.5 kcal/mol)**

isomer,relative enthalpy (kcal/mol)
CS(=O)(=O)[C@@H]1CN(CO)CCO1,34.6
CC[C@@H](N)C(=O)OCS(C)(=O)=O,12.6
CCCOC(=O)[C@@H](N)S(C)(=O)=O,8.8
CC(C)(C)N(C(=O)O)S(C)(=O)=O,0.0